# Acidities (calculated, gas phase, 298.15 K, machine-learned potential, ±0.02 eV)

## CS(=O)(=O)C1CCC(=O)C(CO)C1

ion formed: atom, deprotonation enthalpy (eV)
- CS(=O)(=O)C1C[CH-]C(=O)C(CO)C1: C, 15.022
- CS(=O)(=O)C1CCC(=O)[C-](CO)C1: C, 15.072
- CS(=O)(=O)C1CCC(=O)C(C[O-])C1: O, 15.384
- [CH2-]S(=O)(=O)C1CCC(=O)C(CO)C1: C, 15.506
- CS(=O)(=O)[C-]1CCC(=O)C(CO)C1: C, 15.508

## [N-]=[N+]=NC(=O)CC(=O)OCN

- [N-]=[N+]=NC(=O)[CH-]C(=O)OCN: C, 14.549

## Cc1cccc(C=CCC(=O)O)c1

- Cc1cccc(C=CCC(=O)[O-])c1: O, 14.729
- Cc1cccc(C=C[CH-]C(=O)O)c1: C, 14.936

## CC(C)(C)CC(C#N)CC=O

- CC(C)(C)CC(C#N)[CH-]C=O: C, 15.140
- CC(C)(C)C[C-](C#N)CC=O: C, 15.596

## C#Cc1cc(C(F)(F)F)n[nH]1

- C#Cc1cc(C(F)(F)F)n[n-]1: N, 14.433
- [C-]#Cc1cc(C(F)(F)F)n[nH]1: C, 15.462

## C#CCC1C(=O)OCC1Br

- [C-]#CCC1C(=O)OCC1Br: C, 15.829

## OCC=NCS

- OCC=NC[S-]: S, 14.936
- [O-]CC=NCS: O, 15.960